**Bond strengths, computed (isolated molecules, 298.15 K, machine-learned potential, ±0.5 kcal/mol)**

**C#CCc1cccnc1C=O**

bond,radicals formed,bond dissociation enthalpy (kcal/mol)
C-H,C#C[CH]c1cccnc1C=O + [H] (hydrogen atom),80.5
C-C,C#CCc1[c]nccc1 + [CH]=O (formyl radical),93.0
C-C,C#C[CH2] + O=Cc1[c]cccn1,93.2
C-H,C#CCc1cccnc1[C]=O + [H] (hydrogen atom),93.4
C-H,C#CCc1cc[c]nc1C=O + [H] (hydrogen atom),108.3
C-C,[C]#C + [CH2]c1cccnc1C=O,112.7
C-H,C#CCc1c[c]cnc1C=O + [H] (hydrogen atom),113.3
C-H,C#CCc1[c]ccnc1C=O + [H] (hydrogen atom),113.3
C-H,[C]#CCc1cccnc1C=O + [H] (hydrogen atom),133.4

**C#Cc1cccnc1 (3-ethynylpyridine)**

bond,radicals formed,bond dissociation enthalpy (kcal/mol)
C-H,C#Cc1cc[c]nc1 + [H] (hydrogen atom),107.8
C-H,C#Cc1[c]nccc1 + [H] (hydrogen atom),108.2
C-H,C#Cc1c[c]cnc1 + [H] (hydrogen atom),113.3
C-H,C#Cc1[c]ccnc1 + [H] (hydrogen atom),113.3
C-H,[C]#Cc1cccnc1 + [H] (hydrogen atom),131.6
C-C,[C]#C + [c]1cccnc1,139.7